Computed deprotonation enthalpies (gas phase, 298.15 K, ±0.02 eV)

**CC(CO)CCC#N**

| ion formed | atom | deprotonation enthalpy (eV) |
| --- | --- | --- |
| CC(C[O-])CCC#N | O | 15.736 |
| CC(CO)C[CH-]C#N | C | 15.885 |

**CC(=O)Nc1cnc(O)cn1**

| ion formed | atom | deprotonation enthalpy (eV) |
| --- | --- | --- |
| CC(=O)Nc1cnc([O-])cn1 | O | 14.717 |
| CC(=O)[N-]c1cnc(O)cn1 | N | 15.012 |
| [CH2-]C(=O)Nc1cnc(O)cn1 | C | 15.724 |

**CSC1=NNCC1**

| ion formed | atom | deprotonation enthalpy (eV) |
| --- | --- | --- |
| CSC1=N[N-]CC1 | N | 15.968 |

**C=C(C)CC(=O)CN(C)C**

| ion formed | atom | deprotonation enthalpy (eV) |
| --- | --- | --- |
| C=C(C)[CH-]C(=O)CN(C)C | C | 15.351 |
| C=C(C)CC(=O)[CH-]N(C)C | C | 15.679 |